Relaxed molecules, computed positions (Å). Atoms in the order of the SMILES, hydrogens last

C=C[C@@H](CC(=O)O)OC/C=C\[C@H]1CO1:

C1: at (0.19, -2.41, -0.50)
C2: at (-0.61, -1.92, 0.44)
C3: at (-1.15, -0.52, 0.42)
C4: at (-2.66, -0.49, 0.41)
C5: at (-3.18, 0.91, 0.18)
O6: at (-2.62, 1.77, -0.43)
O7: at (-4.40, 1.07, 0.73)
O8: at (-0.77, 0.19, 1.59)
C9: at (0.61, 0.55, 1.62)
C10: at (0.92, 1.58, 0.57)
C11: at (1.84, 1.47, -0.40)
C12: at (2.72, 0.32, -0.64)
C13: at (3.18, 0.03, -2.01)
O14: at (4.06, 0.64, -1.06)
H15: at (0.55, -3.43, -0.46)
H16: at (0.49, -1.81, -1.35)
H17: at (-0.90, -2.52, 1.29)
H18: at (-0.77, 0.01, -0.47)
H19: at (-3.04, -1.11, -0.40)
H20: at (-3.05, -0.88, 1.34)
H21: at (-4.67, 1.98, 0.51)
H22: at (0.77, 0.97, 2.61)
H23: at (1.23, -0.34, 1.52)
H24: at (0.32, 2.47, 0.61)
H25: at (1.97, 2.29, -1.09)
H26: at (2.68, -0.51, 0.05)
H27: at (2.86, 0.67, -2.82)
H28: at (3.44, -0.99, -2.28)

C=C(S)/C=C/CF:

C1: at (-1.92, -1.76, 0.07)
C2: at (-1.36, -0.54, 0.11)
S3: at (-2.43, 0.86, 0.23)
C4: at (0.08, -0.37, -0.02)
C5: at (0.72, 0.80, -0.16)
C6: at (2.19, 0.93, -0.30)
F7: at (2.82, -0.30, -0.22)
H8: at (-2.98, -1.90, 0.19)
H9: at (-1.30, -2.63, -0.10)
H10: at (-1.72, 1.52, 1.16)
H11: at (0.67, -1.28, 0.00)
H12: at (0.16, 1.73, -0.21)
H13: at (2.60, 1.56, 0.49)
H14: at (2.46, 1.37, -1.26)

O=C(CCc1ccccc1)O/N=C/Cl:

O1: at (2.84, 0.98, -0.05)
C2: at (1.78, 1.33, 0.37)
C3: at (0.83, 2.29, -0.31)
C4: at (0.17, 1.57, -1.50)
C5: at (-0.53, 0.31, -1.07)
C6: at (-1.79, 0.37, -0.47)
C7: at (-2.40, -0.78, 0.01)
C8: at (-1.76, -2.01, -0.09)
C9: at (-0.50, -2.08, -0.69)
C10: at (0.11, -0.93, -1.17)
O11: at (1.17, 0.82, 1.48)
N12: at (1.96, -0.18, 2.12)
C13: at (1.16, -1.12, 2.42)
Cl14: at (1.78, -2.46, 3.28)
H15: at (1.41, 3.14, -0.66)
H16: at (0.08, 2.62, 0.40)
H17: at (-0.53, 2.26, -1.97)
H18: at (0.94, 1.33, -2.23)
H19: at (-2.30, 1.32, -0.38)
H20: at (-3.38, -0.72, 0.47)
H21: at (-2.23, -2.91, 0.28)
H22: at (0.00, -3.03, -0.78)
H23: at (1.09, -0.98, -1.62)
H24: at (0.11, -1.15, 2.16)

CC(=O)C[C@@H](O)C(=O)Cc1ccc(F)cc1:

C1: at (-2.51, 0.84, -2.52)
C2: at (-1.87, 0.04, -1.43)
O3: at (-0.73, -0.37, -1.52)
C4: at (-2.70, -0.24, -0.20)
C5: at (-1.83, -0.56, 1.01)
O6: at (-1.10, -1.76, 0.86)
C7: at (-0.93, 0.63, 1.35)
O8: at (-1.25, 1.75, 1.02)
C9: at (0.34, 0.34, 2.11)
C10: at (1.47, 0.10, 1.14)
C11: at (1.92, 1.14, 0.32)
C12: at (2.95, 0.94, -0.59)
C13: at (3.52, -0.32, -0.67)
F14: at (4.52, -0.52, -1.55)
C15: at (3.10, -1.37, 0.12)
C16: at (2.07, -1.15, 1.03)
H17: at (-1.89, 0.83, -3.41)
H18: at (-3.51, 0.45, -2.74)
H19: at (-2.64, 1.86, -2.16)
H20: at (-3.35, 0.61, 0.01)
H21: at (-3.35, -1.10, -0.41)
H22: at (-2.47, -0.71, 1.88)
H23: at (-0.59, -1.65, 0.05)
H24: at (0.55, 1.22, 2.73)
H25: at (0.21, -0.53, 2.75)
H26: at (1.45, 2.11, 0.39)
H27: at (3.31, 1.73, -1.23)
H28: at (3.58, -2.34, 0.03)
H29: at (1.72, -1.96, 1.65)

COCC[C@@](O)(OC)S(C)(=O)=O:

C1: at (-0.59, 1.68, 3.01)
O2: at (-0.26, 0.47, 2.35)
C3: at (-1.29, 0.07, 1.45)
C4: at (-0.75, -1.00, 0.52)
C5: at (0.51, -0.60, -0.25)
O6: at (1.57, -0.28, 0.56)
O7: at (1.00, -1.59, -1.10)
C8: at (0.06, -2.38, -1.83)
S9: at (0.17, 0.89, -1.30)
C10: at (1.66, 1.05, -2.22)
O11: at (-0.91, 0.58, -2.20)
O12: at (0.05, 2.04, -0.44)
H13: at (-1.52, 1.57, 3.57)
H14: at (-0.69, 2.49, 2.28)
H15: at (0.22, 1.90, 3.70)
H16: at (-2.13, -0.33, 2.01)
H17: at (-1.63, 0.94, 0.89)
H18: at (-1.54, -1.26, -0.18)
H19: at (-0.48, -1.89, 1.09)
H20: at (1.19, 0.16, 1.34)
H21: at (-0.48, -3.06, -1.17)
H22: at (0.66, -2.97, -2.51)
H23: at (-0.64, -1.77, -2.39)
H24: at (1.77, 0.21, -2.89)
H25: at (2.49, 1.10, -1.52)
H26: at (1.56, 1.99, -2.77)

C=C(S)/C=C/CN:

C1: at (-2.56, 1.11, -0.75)
C2: at (-1.40, 1.04, -0.07)
S3: at (-1.03, 2.04, 1.34)
C4: at (-0.35, 0.11, -0.48)
C5: at (0.84, -0.04, 0.11)
C6: at (1.87, -1.03, -0.33)
N7: at (2.17, -2.07, 0.66)
H8: at (-2.72, 0.48, -1.60)
H9: at (-3.35, 1.79, -0.46)
H10: at (-2.20, 2.69, 1.35)
H11: at (-0.59, -0.50, -1.35)
H12: at (1.09, 0.56, 0.98)
H13: at (2.81, -0.52, -0.56)
H14: at (1.54, -1.52, -1.25)
H15: at (1.32, -2.52, 0.95)
H16: at (2.57, -1.65, 1.49)